Interaction energies, calculated (gas phase, molecules kept rigid in the shapes that they have in contact, zero with the same shapes far apart, machine-learned potential, ±0.4 kJ/mol)

**CCC[N+](=O)[O-] and pyridine (c1ccncc1), C···N**

| distance (Å) | interaction energy (kJ/mol) |
| --- | --- |
| 3.06 | -11 |
| 3.26 | -21 |
| 3.46 | -23 |
| 3.66 | -22 |
| 3.86 | -19 |
| 4.16 | -15 |
| 4.46 | -12 |
| 4.96 | -7 |
| 5.46 | -5 |
| 6.46 | -2 |
| 7.46 | -1 |
| 9.46 | -1 |

**c1cocn1 and 2-pyridone (O=c1cccc[nH]1), N···H**

| distance (Å) | interaction energy (kJ/mol) |
| --- | --- |
| 1.56 | -17 |
| 1.76 | -40 |
| 1.96 | -45 |
| 2.16 | -42 |
| 2.36 | -37 |
| 2.66 | -28 |
| 2.96 | -21 |
| 3.46 | -12 |
| 3.96 | -8 |
| 4.96 | -3 |
| 5.96 | -2 |
| 7.96 | -1 |

**furan (c1ccoc1) and water (O), O···H**

| distance (Å) | interaction energy (kJ/mol) |
| --- | --- |
| 1.68 | -3 |
| 1.88 | -13 |
| 2.08 | -16 |
| 2.28 | -15 |
| 2.48 | -12 |
| 2.78 | -9 |
| 3.08 | -7 |
| 3.58 | -4 |
| 4.08 | -2 |
| 5.08 | -1 |
| 6.08 | -1 |
| 8.08 | 0 |

**NC(=O)NCCl and ethane (CC), Cl···C**

| distance (Å) | interaction energy (kJ/mol) |
| --- | --- |
| 3.62 | -8 |
| 3.82 | -10 |
| 4.02 | -11 |
| 4.22 | -11 |
| 4.42 | -10 |
| 4.72 | -8 |
| 5.02 | -7 |
| 5.52 | -4 |
| 6.02 | -3 |
| 7.02 | -1 |
| 8.02 | 0 |
| 10.02 | 0 |

**CC/C=C/CS and acetaldehyde (CC=O), S···C**

| distance (Å) | interaction energy (kJ/mol) |
| --- | --- |
| 3.11 | -11 |
| 3.31 | -17 |
| 3.51 | -19 |
| 3.71 | -18 |
| 3.91 | -16 |
| 4.21 | -13 |
| 4.51 | -10 |
| 5.01 | -6 |
| 5.51 | -4 |
| 6.51 | -2 |
| 7.51 | -1 |
| 9.51 | 0 |

**hydrogen sulfide (S) and hydrogen cyanide (C#N), S···H**

| distance (Å) | interaction energy (kJ/mol) |
| --- | --- |
| 2.31 | -6 |
| 2.51 | -10 |
| 2.71 | -11 |
| 2.91 | -11 |
| 3.11 | -10 |
| 3.41 | -8 |
| 3.71 | -6 |
| 4.21 | -4 |
| 4.71 | -3 |
| 5.71 | -1 |
| 6.71 | -1 |
| 8.71 | 0 |